# Enthalpies of homolysis of C=CCCC(Br)OC, calculated (gas phase, 298.15 K, some bonds left out, ±0.5 kcal/mol)

bond	radicals formed	enthalpy of homolysis (kcal/mol)
C-Br	C=CCC[CH]OC + [Br] (bromine atom)	71.2
C-C	[CH2]C=C (allyl radical) + [CH2]C(Br)OC	73.8
C-O	C=CCCC([O])Br + [CH3] (methyl radical)	84.3
C-H	C=C[CH]CC(Br)OC + [H] (hydrogen atom)	85.9
C-O	C=CCC[CH]Br + C[O] (methoxy radical)	89.4
C-C	[CH2]CC=C + CO[CH]Br	90.5
C-H	C=CCC[C](Br)OC + [H] (hydrogen atom)	96.6
C-H	[CH2]OC(Br)CCC=C + [H] (hydrogen atom)	98.4
C-C	[CH]=C (vinyl radical) + [CH2]CC(Br)OC	101.0
C-H	C=[C]CCC(Br)OC + [H] (hydrogen atom)	107.8
C-H	[CH]=CCCC(Br)OC + [H] (hydrogen atom)	111.6